Isomers (calculated, isolated molecules, 298.15 K):

C7H4F3NO5 (±3 kJ/mol)

isomer: relative enthalpy (kJ/mol)
CC(=O)c1onc(C(=O)O)c1OC(F)(F)F: 0
O=C(COC(F)(F)F)c1coc([N+](=O)[O-])c1: 221

C9H12O4 (±1 kJ/mol)

CC(=O)C/C=C/[C@H](C=O)OC(C)=O: 0
CC(=O)C/C=C\[C@H](C=O)OC(C)=O: 0

C20H26N2 (±1.3 kJ/mol)

C[C@H](c1ccc2nnccc2c1)[C@@H]1C[C@@H]2CCCCC[C@@H]2C1: 0
C[C@H](c1ccc2nnccc2c1)C1C[C@@H]2CCCCC[C@H]2C1: 4
C[C@H](c1ccc2nnccc2c1)C1C[C@H]2CCCCC[C@@H]2C1: 4
C[C@H](c1ccc2nnccc2c1)[C@H]1C[C@@H]2CCCCC[C@@H]2C1: 8